Tautomers, computed (isolated molecules, 298.15 K, ±0.4 to 0.9 kcal/mol):

tautomer A: tautomer B | ΔH (A to B) (kcal/mol) | ΔG (A to B) (kcal/mol)
C=C(O)Oc1nc2cc(Br)ccc2[nH]1: CC(=O)Oc1nc2ccc(Br)cc2[nH]1 | -21.8 | -22.5
C=C(O)Oc1nc2ccc(Br)cc2[nH]1: CC(=O)Oc1nc2ccc(Br)cc2[nH]1 | -21.8 | -22.6
CC(=O)Oc1nc2cc(Br)ccc2[nH]1: CC(=O)Oc1nc2ccc(Br)cc2[nH]1 | 0.0 | -0.1
N#CCC(O)=CCO: N#CC=C(O)CCO | -4.9 | -4.1
N#CCC(=O)CCO: N#CC=C(O)CCO | 3.4 | 4.1
COc1nccn1C(O)=NC1CNCCc2ccccc21: COc1nccn1C(=O)NC1CNCCc2ccccc21 | -17.8 | -17.9
C=CCOC(O)=C(O)Cc1ccccc1: C=CCOC(=O)C(O)Cc1ccccc1 | -27.0 | -26.2
C=CCOC(O)C(O)=Cc1ccccc1: C=CCOC(=O)C(O)Cc1ccccc1 | -22.7 | -23.0
C=CCOC(O)C(=O)Cc1ccccc1: C=CCOC(=O)C(O)Cc1ccccc1 | -14.2 | -13.9